Bond lengths and angles of COC(=O)C[C@@H](C)[N+](=O)[O-], computed (isolated molecules, atoms numbered as in the SMILES, hydrogens last)

bond: length (Å)
C1-O2: 1.434
O2-C3: 1.336
C3=O4: 1.204
C3-C5: 1.506
C5-C6: 1.509
C6-C7: 1.518
C6-N8: 1.510
N8=O9: 1.221
N8-O10: 1.218

angle: value (degrees)
C1-O2-C3: 114.4
O2-C3-O4: 124.2
O2-C3-C5: 111.3
O4-C3-C5: 124.5
C3-C5-C6: 111.9
C5-C6-C7: 113.0
C5-C6-N8: 110.1
C7-C6-N8: 107.2
C6-N8-O9: 118.3
C6-N8-O10: 116.3
O9-N8-O10: 125.4